Conformers, calculated (isolated molecules, atoms numbered as in the SMILES, hydrogens last, from a machine-learned potential, ±0.1 kcal/mol):

**CO/C(=N/c1nc([Si](C)(C)C)no1)c1ccncc1**

conformer	shape	relative energy (kcal/mol)
1	C1-O2-C3-N4 -3°; C3-N4-C5-N6 -62°; N6-C7-Si8-C9 -58°; O2-C3-C14-C15 -39°	0.00
2	C1-O2-C3-N4 -2°; C3-N4-C5-N6 -59°; N6-C7-Si8-C9 -51°; O2-C3-C14-C15 -40°	0.04
3	C1-O2-C3-N4 -3°; C3-N4-C5-N6 -66°; N6-C7-Si8-C9 173°; O2-C3-C14-C15 141°	0.04
4	C1-O2-C3-N4 -2°; C3-N4-C5-N6 117°; N6-C7-Si8-C9 53°; O2-C3-C14-C15 -36°	0.70

**CO/C(=N\c1nc([Si](C)(C)C)no1)c1ccncc1**

conformer	shape	relative energy (kcal/mol)
1	C1-O2-C3-N4 -11°; C3-N4-C5-N6 -61°; N6-C7-Si8-C9 180°; O2-C3-C14-C15 -180°	0.00
2	C1-O2-C3-N4 -10°; C3-N4-C5-N6 -66°; N6-C7-Si8-C9 176°; O2-C3-C14-C15 178°	0.00
3	C1-O2-C3-N4 -12°; C3-N4-C5-N6 -59°; N6-C7-Si8-C9 63°; O2-C3-C14-C15 0°	0.02
4	C1-O2-C3-N4 -8°; C3-N4-C5-N6 -71°; N6-C7-Si8-C9 -64°; O2-C3-C14-C15 174°	0.04

**CO/C(=N\c1ncn[nH]1)c1cc(CN)cnn1**

conformer	shape	relative energy (kcal/mol)
1	C1-O2-C3-N4 154°; C3-N4-C5-N6 -170°; O2-C3-C10-C11 159°; C11-C12-C13-N14 -137°; C12-C13-N14-H26 -171°	0.00
2	C1-O2-C3-N4 -156°; C3-N4-C5-N6 172°; O2-C3-C10-C11 -158°; C11-C12-C13-N14 -90°; C12-C13-N14-H26 58°	0.56
3	C1-O2-C3-N4 -155°; C3-N4-C5-N6 172°; O2-C3-C10-C11 -159°; C11-C12-C13-N14 86°; C12-C13-N14-H26 -59°	0.79
4	C1-O2-C3-N4 158°; C3-N4-C5-N6 -43°; O2-C3-C10-C11 152°; C11-C12-C13-N14 143°; C12-C13-N14-H26 -73°	1.99
5	C1-O2-C3-N4 158°; C3-N4-C5-N6 -30°; O2-C3-C10-C11 154°; C11-C12-C13-N14 -139°; C12-C13-N14-H26 72°	2.00